## Computed bond dissociation enthalpies (isolated molecules, 298.15 K, ±0.4 kcal/mol)

### OCC(O)(O)CF

| bond | radicals formed | bond dissociation enthalpy (kcal/mol) |
| --- | --- | --- |
| C-O | [OH] + [CH2]C(O)(O)CF | 97.0 |
| C-C | [CH2]O + O[C](O)CF | 86.9 |
| C-O | OC[C](O)CF + [OH] | 100.2 |
| C-C | OC[C](O)O + [CH2]F | 90.7 |
| C-F | [CH2]C(O)(O)CO + [F] | 111.5 |
| O-H | [O]CC(O)(O)CF + [H] | 107.0 |
| C-H | O[CH]C(O)(O)CF + [H] | 94.9 |
| O-H | [O]C(O)(CO)CF + [H] | 108.3 |
| C-H | OCC(O)(O)[CH]F + [H] | 100.5 |

### COCSCCN

| bond | radicals formed | bond dissociation enthalpy (kcal/mol) |
| --- | --- | --- |
| C-O | [CH3] + NCCSC[O] | 81.9 |
| C-O | C[O] + [CH2]SCCN | 79.5 |
| C-S | [CH2]OC + NCC[S] | 71.6 |
| C-S | COC[S] + [CH2]CN | 75.3 |
| C-C | [CH2]SCOC + [CH2]N | 76.4 |
| C-N | [CH2]CSCOC + [NH2] | 85.3 |
| C-H | [CH2]OCSCCN + [H] | 97.3 |
| C-H | CO[CH]SCCN + [H] | 92.9 |
| C-H | COCS[CH]CN + [H] | 94.2 |
| C-H | COCSC[CH]N + [H] | 89.6 |
| N-H | COCSCC[NH] + [H] | 100.5 |

### C=CC=CC

| bond | radicals formed | bond dissociation enthalpy (kcal/mol) |
| --- | --- | --- |
| C-C | [CH]=C + [CH]=CC | 116.1 |
| C-C | [CH]=CC=C + [CH3] | 102.5 |
| C-H | [CH]=CC=CC + [H] | 111.7 |
| C-H | C=[C]C=CC + [H] | 101.2 |
| C-H | C=C[C]=CC + [H] | 102.5 |
| C-H | C=CC=[C]C + [H] | 108.8 |
| C-H | [CH2]C=CC=C + [H] | 82.1 |

### CN(C)CO[SiH3]

| bond | radicals formed | bond dissociation enthalpy (kcal/mol) |
| --- | --- | --- |
| C-N | [CH3] + C[N]CO[SiH3] | 79.8 |
| C-N | C[N]C + [CH2]O[SiH3] | 82.1 |
| C-O | [CH2]N(C)C + [O][SiH3] | 92.8 |
| O-Si | CN(C)C[O] + [SiH3] | 112.3 |
| C-H | [CH2]N(C)CO[SiH3] + [H] | 94.2 |
| C-H | CN(C)[CH]O[SiH3] + [H] | 93.2 |
| Si-H | CN(C)CO[SiH2] + [H] | 92.7 |

### NCCC#CCC(=O)O

| bond | radicals formed | bond dissociation enthalpy (kcal/mol) |
| --- | --- | --- |
| C-N | [NH2] + [CH2]CC#CCC(=O)O | 89.2 |
| C-C | [CH2]N + [CH2]C#CCC(=O)O | 74.2 |
| C-C | [CH2]CN + [C]#CCC(=O)O | 128.4 |
| C-C | [C]#CCCN + [CH2]C(=O)O | 119.8 |
| C-C | [CH2]C#CCCN + O=[C]O | 80.8 |
| C-O | NCCC#CC[C]=O + [OH] | 110.0 |
| N-H | [NH]CCC#CCC(=O)O + [H] | 101.1 |
| C-H | N[CH]CC#CCC(=O)O + [H] | 94.1 |
| C-H | NC[CH]C#CCC(=O)O + [H] | 89.4 |
| C-H | NCCC#C[CH]C(=O)O + [H] | 85.1 |
| O-H | NCCC#CCC([O])=O + [H] | 110.4 |

### O=C(O)CC1C=CCC1

| bond | radicals formed | bond dissociation enthalpy (kcal/mol) |
| --- | --- | --- |
| C-O | O=[C]CC1C=CCC1 + [OH] | 109.3 |
| C-C | O=[C]O + [CH2]C1C=CCC1 | 93.5 |
| C-C | [CH2]C(=O)O + [CH]1C=CCC1 | 70.6 |
| O-H | [O]C(=O)CC1C=CCC1 + [H] | 109.7 |
| C-H | O=C(O)[CH]C1C=CCC1 + [H] | 94.2 |
| C-H | O=C(O)C[C]1C=CCC1 + [H] | 83.5 |
| C-H | O=C(O)CC1[C]=CCC1 + [H] | 113.9 |
| C-H | O=C(O)CC1C=[C]CC1 + [H] | 113.8 |
| C-H | O=C(O)CC1C=C[CH]C1 + [H] | 84.6 |
| C-H | O=C(O)CC1[CH]CC=C1 + [H] | 97.2 |

### CP(C)(=O)CCl

| bond | radicals formed | bond dissociation enthalpy (kcal/mol) |
| --- | --- | --- |
| C-P | [CH3] + C[P](=O)CCl | 87.9 |
| C-P | C[P](C)=O + [CH2]Cl | 82.0 |
| C-Cl | [CH2]P(C)(C)=O + [Cl] | 82.9 |
| C-H | [CH2]P(C)(=O)CCl + [H] | 103.4 |
| C-H | CP(C)(=O)[CH]Cl + [H] | 96.5 |

### CCCNCC#N

| bond | radicals formed | bond dissociation enthalpy (kcal/mol) |
| --- | --- | --- |
| C-C | [CH3] + [CH2]CNCC#N | 89.8 |
| C-C | [CH2]C + [CH2]NCC#N | 83.5 |
| C-N | [CH2]CC + N#CC[NH] | 85.8 |
| C-N | CCC[NH] + [CH2]C#N | 74.9 |
| C-C | [CH2]NCCC + [C]#N | 112.3 |
| C-H | [CH2]CCNCC#N + [H] | 101.0 |
| C-H | C[CH]CNCC#N + [H] | 98.9 |
| C-H | CC[CH]NCC#N + [H] | 93.6 |
| N-H | CCC[N]CC#N + [H] | 96.7 |
| C-H | CCCN[CH]C#N + [H] | 83.1 |